Vibrations, calculated (gas phase, harmonic)

**CN(C)[C@H](NC(=O)Nc1nnno1)[C@H]1SCN[C@H]2CCCN[C@H]12, C12H22N8O2S**

Harmonic vibrations (cm^-1): 15, 30, 35, 55, 68, 74, 78, 94, 100, 134, 155, 190, 204, 230, 252, 259, 264, 290, 298, 310, 318, 337, 344, 351, 373, 425, 432, 440, 460, 504, 516, 550, 566, 585, 597, 612, 660, 663, 687, 702, 757, 767, 774, 779, 785, 846, 861, 880, 889, 931, 944, 959, 997, 1009, 1016, 1024, 1032, 1040, 1063, 1074, 1080, 1098, 1119, 1122, 1133, 1145, 1148, 1163, 1173, 1189, 1197, 1231, 1232, 1253, 1259, 1264, 1273, 1299, 1319, 1323, 1335, 1340, 1352, 1361, 1371, 1376, 1388, 1392, 1409, 1437, 1448, 1464, 1479, 1485, 1487, 1488, 1489, 1491, 1502, 1503, 1504, 1509, 1510, 1524, 1546, 1636, 1785, 2962, 2967, 2977, 2987, 2996, 3004, 3027, 3032, 3063, 3075, 3081, 3083, 3084, 3092, 3096, 3111, 3126, 3137, 3488, 3509, 3578, 3621
Zero-point energy: 983.4 kJ/mol
Entropy at 298.15 K (vibrations below 60 cm^-1 counted as 60): 647.1 J/(mol K)
Rotational constants (GHz): 0.330, 0.173, 0.151

**CN(C)[C@H](NC(=O)Nc1nnno1)[C@H]1SCN[C@@H]2CCCN[C@@H]12, C12H22N8O2S**

Harmonic vibrations (cm^-1): 18, 28, 33, 66, 71, 79, 84, 93, 102, 133, 147, 170, 193, 233, 238, 246, 264, 277, 297, 305, 318, 324, 356, 370, 382, 399, 431, 454, 457, 488, 515, 531, 548, 608, 610, 628, 642, 670, 671, 744, 752, 756, 768, 780, 793, 798, 856, 884, 890, 901, 909, 955, 995, 1008, 1012, 1031, 1047, 1051, 1063, 1074, 1087, 1095, 1118, 1128, 1142, 1149, 1162, 1164, 1169, 1188, 1198, 1221, 1224, 1245, 1256, 1263, 1290, 1302, 1311, 1316, 1330, 1340, 1353, 1362, 1380, 1398, 1403, 1407, 1412, 1428, 1448, 1451, 1474, 1476, 1485, 1489, 1496, 1497, 1500, 1504, 1508, 1511, 1521, 1523, 1551, 1636, 1797, 2949, 2955, 2997, 3012, 3039, 3043, 3057, 3063, 3065, 3077, 3078, 3081, 3102, 3108, 3124, 3125, 3131, 3137, 3499, 3548, 3588, 3622
Zero-point energy: 984.9 kJ/mol
Entropy at 298.15 K (vibrations below 60 cm^-1 counted as 60): 648.2 J/(mol K)
Rotational constants (GHz): 0.319, 0.170, 0.149

**CN(C)[C@H](NC(=O)Nc1nnno1)[C@@H]1SCN[C@H]2CCCN[C@H]12, C12H22N8O2S**

Harmonic vibrations (cm^-1): 18, 21, 37, 60, 77, 82, 88, 97, 123, 126, 143, 161, 209, 222, 226, 237, 251, 272, 302, 308, 326, 342, 360, 367, 382, 393, 430, 472, 484, 489, 522, 547, 554, 605, 611, 646, 670, 697, 724, 744, 767, 772, 776, 789, 815, 848, 876, 882, 912, 924, 938, 981, 982, 989, 1010, 1030, 1044, 1055, 1062, 1063, 1077, 1090, 1118, 1136, 1141, 1150, 1156, 1173, 1175, 1186, 1194, 1229, 1233, 1245, 1261, 1271, 1291, 1299, 1311, 1317, 1326, 1345, 1359, 1368, 1379, 1381, 1387, 1399, 1410, 1417, 1442, 1452, 1467, 1478, 1490, 1496, 1497, 1502, 1502, 1507, 1512, 1516, 1521, 1521, 1561, 1641, 1804, 2932, 2959, 2986, 2999, 3032, 3038, 3047, 3054, 3058, 3065, 3086, 3094, 3097, 3100, 3104, 3118, 3136, 3151, 3486, 3500, 3520, 3627
Zero-point energy: 986.1 kJ/mol
Entropy at 298.15 K (vibrations below 60 cm^-1 counted as 60): 646.1 J/(mol K)
Rotational constants (GHz): 0.398, 0.130, 0.123

**CN(C)[C@](NC(N)=O)(c1nnc(C(F)F)cc1N)[C@@H](O)CCO, C12H20F2N6O3**

Harmonic vibrations (cm^-1): 15, 42, 57, 74, 90, 110, 118, 121, 143, 148, 163, 187, 190, 208, 225, 234, 252, 262, 272, 298, 314, 320, 337, 343, 345, 400, 417, 432, 442, 456, 474, 478, 485, 516, 526, 548, 563, 570, 586, 591, 625, 644, 688, 700, 713, 725, 783, 794, 798, 820, 873, 874, 892, 933, 962, 1007, 1034, 1044, 1068, 1086, 1093, 1098, 1105, 1118, 1127, 1131, 1138, 1143, 1150, 1197, 1203, 1214, 1216, 1242, 1277, 1289, 1297, 1299, 1328, 1353, 1361, 1382, 1385, 1390, 1398, 1436, 1448, 1472, 1474, 1480, 1483, 1488, 1495, 1506, 1519, 1529, 1531, 1575, 1592, 1616, 1651, 1653, 1792, 2980, 3018, 3022, 3032, 3050, 3062, 3099, 3106, 3107, 3138, 3138, 3168, 3190, 3530, 3547, 3555, 3587, 3685, 3698, 3770
Zero-point energy: 918.6 kJ/mol
Entropy at 298.15 K (vibrations below 60 cm^-1 counted as 60): 646.6 J/(mol K)
Rotational constants (GHz): 0.362, 0.196, 0.184

**CN(C)[C@H](Nc1cc(S)c([C@H](O)CO)cn1)c1nnno1, C11H16N6O3S**

Harmonic vibrations (cm^-1): 22, 27, 53, 60, 71, 76, 96, 113, 132, 164, 172, 204, 208, 228, 238, 241, 256, 275, 286, 324, 352, 366, 371, 380, 399, 439, 450, 460, 493, 508, 541, 568, 603, 655, 682, 687, 694, 731, 751, 765, 820, 848, 865, 908, 927, 952, 952, 970, 974, 1046, 1052, 1060, 1069, 1090, 1091, 1097, 1123, 1124, 1159, 1188, 1221, 1231, 1248, 1255, 1260, 1283, 1297, 1308, 1310, 1327, 1357, 1374, 1381, 1426, 1435, 1442, 1445, 1464, 1474, 1498, 1501, 1502, 1514, 1520, 1522, 1536, 1583, 1594, 1647, 2669, 2964, 2970, 3007, 3017, 3034, 3090, 3096, 3100, 3138, 3154, 3159, 3186, 3585, 3778, 3867
Zero-point energy: 755.0 kJ/mol
Entropy at 298.15 K (vibrations below 60 cm^-1 counted as 60): 624.5 J/(mol K)
Rotational constants (GHz): 0.527, 0.144, 0.126

**CN(C)[C@H](Nc1cc(S)c([C@@H](O)CO)cn1)c1nnno1, C11H16N6O3S**

Harmonic vibrations (cm^-1): 27, 28, 52, 56, 70, 89, 104, 106, 122, 162, 175, 187, 202, 215, 235, 238, 247, 248, 267, 299, 303, 317, 367, 391, 408, 439, 452, 456, 473, 497, 514, 545, 628, 639, 672, 684, 687, 732, 758, 759, 825, 840, 850, 887, 919, 951, 953, 972, 973, 1037, 1057, 1064, 1072, 1084, 1086, 1094, 1128, 1131, 1156, 1197, 1218, 1227, 1229, 1249, 1258, 1279, 1310, 1319, 1333, 1347, 1359, 1374, 1387, 1395, 1431, 1435, 1448, 1457, 1473, 1489, 1494, 1507, 1511, 1512, 1527, 1534, 1575, 1600, 1647, 2713, 2976, 2991, 2996, 3023, 3050, 3077, 3091, 3094, 3133, 3143, 3183, 3207, 3600, 3802, 3867
Zero-point energy: 753.6 kJ/mol
Entropy at 298.15 K (vibrations below 60 cm^-1 counted as 60): 630.1 J/(mol K)
Rotational constants (GHz): 0.525, 0.145, 0.126